Geometry, calculated (gas phase, Å, at the energy minimum)

O=C(/C=C\[C@H](O)S)c1ccco1, C8H8O3S

Rotational constants (GHz): 2.353, 0.372, 0.355

20
O=C(/C=C\[C@H](O)S)c1ccco1
O -0.462 0.285 -1.388
C -0.112 -0.072 -0.264
C 0.334 0.840 0.798
C 0.308 2.185 0.771
C -0.241 3.130 -0.258
O -1.394 2.741 -0.912
S 1.162 3.591 -1.359
C -0.093 -1.504 0.035
C -0.421 -2.576 -0.741
C -0.225 -3.728 0.068
C 0.208 -3.270 1.274
O 0.295 -1.922 1.276
H 0.766 0.365 1.667
H 0.764 2.689 1.615
H -0.469 4.071 0.240
H -1.208 1.882 -1.327
H 1.446 2.334 -1.723
H -0.759 -2.523 -1.760
H -0.381 -4.757 -0.202
H 0.482 -3.760 2.190

FC(F)(F)O[C@H]1CC[C@@H]2COCC[C@H]21, C9H13F3O2

Rotational constants (GHz): 1.301, 0.420, 0.360

27
FC(F)(F)O[C@H]1CC[C@@H]2COCC[C@H]21
F -3.675 -0.614 1.759
C -3.147 -0.537 0.550
F -3.860 0.347 -0.164
F -3.316 -1.724 -0.052
O -1.864 -0.197 0.663
C -1.171 0.027 -0.594
C -1.088 1.535 -0.896
C 0.339 1.984 -0.488
C 0.872 0.813 0.331
C 2.369 0.629 0.452
O 2.653 -0.584 1.133
C 2.147 -1.720 0.452
C 0.628 -1.683 0.297
C 0.276 -0.386 -0.398
H -1.679 -0.545 -1.368
H -1.284 1.722 -1.951
H -1.854 2.057 -0.328
H 0.959 2.120 -1.376
H 0.334 2.925 0.058
H 0.452 0.844 1.340
H 2.841 1.419 1.032
H 2.823 0.611 -0.549
H 2.615 -1.787 -0.540
H 2.461 -2.581 1.037
H 0.157 -1.722 1.279
H 0.298 -2.554 -0.273
H 0.716 -0.396 -1.406

FC(F)(F)O[C@H]1CC[C@@H]2COCC[C@@H]21, C9H13F3O2

Rotational constants (GHz): 1.233, 0.452, 0.383

27
FC(F)(F)O[C@H]1CC[C@@H]2COCC[C@@H]21
F 0.625 -0.687 -3.483
C 1.529 -0.012 -2.759
F 2.714 -0.171 -3.321
F 1.194 1.284 -2.856
O 1.597 -0.430 -1.495
C 0.351 -0.416 -0.765
C -0.344 -1.774 -0.762
C -1.109 -1.828 0.579
C -0.634 -0.607 1.396
C -1.682 0.500 1.369
O -1.186 1.724 1.868
C -0.152 2.218 1.033
C 1.048 1.288 1.037
C 0.652 -0.144 0.700
H -0.283 0.364 -1.187
H 0.433 -2.538 -0.795
H -0.984 -1.918 -1.630
H -0.898 -2.758 1.103
H -2.188 -1.789 0.427
H -0.436 -0.859 2.437
H -2.535 0.228 1.989
H -2.050 0.647 0.342
H -0.542 2.352 0.016
H 0.115 3.197 1.422
H 1.495 1.309 2.032
H 1.802 1.645 0.331
H 1.467 -0.822 0.970

Nc1ccc([C@H]2C=C2c2ccc(Cl)cc2)cc1, C15H12ClN

Rotational constants (GHz): 0.897, 0.174, 0.157

29
Nc1ccc([C@H]2C=C2c2ccc(Cl)cc2)cc1
N 1.541 -0.177 -4.732
C 1.281 -0.578 -3.415
C 0.590 -1.760 -3.153
C 0.282 -2.120 -1.847
C 0.649 -1.319 -0.767
C 0.298 -1.728 0.624
C 1.212 -1.428 1.786
C 0.137 -0.701 1.710
C -0.703 0.389 2.141
C -1.795 0.769 1.359
C -2.613 1.821 1.749
C -2.336 2.488 2.934
Cl -3.353 3.796 3.430
C -1.255 2.125 3.732
C -0.440 1.079 3.329
C 1.336 -0.136 -1.038
C 1.648 0.233 -2.339
H 1.602 -0.941 -5.384
H 2.338 0.432 -4.820
H 0.292 -2.398 -3.975
H -0.253 -3.043 -1.664
H -0.314 -2.627 0.672
H 2.158 -1.655 2.243
H -1.992 0.238 0.437
H -3.456 2.124 1.146
H -1.063 2.659 4.651
H 0.405 0.787 3.938
H 1.630 0.510 -0.220
H 2.175 1.160 -2.527

Cl[C@H]1CC[C@H](C2CC2)C1, C8H13Cl

Rotational constants (GHz): 2.826, 0.764, 0.709

22
Cl[C@H]1CC[C@H](C2CC2)C1
Cl -2.090 -2.041 -1.497
C -1.892 -1.364 0.163
C -0.731 -2.050 0.866
C 0.526 -1.361 0.306
C 0.053 -0.006 -0.284
C 0.844 1.177 0.199
C 0.867 2.436 -0.618
C 2.099 1.575 -0.520
C -1.437 0.081 0.079
H -2.853 -1.505 0.649
H -0.832 -1.847 1.934
H -0.737 -3.129 0.729
H 0.989 -1.971 -0.467
H 1.272 -1.207 1.086
H 0.138 -0.046 -1.372
H 0.850 1.307 1.276
H 0.327 2.428 -1.553
H 0.871 3.384 -0.102
H 2.373 0.997 -1.391
H 2.930 1.945 0.061
H -1.547 0.519 1.076
H -2.020 0.677 -0.620

Cl[C@H]1CC[C@@H](C2CC2)C1, C8H13Cl

Rotational constants (GHz): 2.386, 0.884, 0.795

22
Cl[C@H]1CC[C@@H](C2CC2)C1
Cl -0.713 2.404 1.538
C 0.177 0.918 2.046
C -0.802 -0.233 2.210
C -1.100 -0.654 0.770
C 0.214 -0.410 -0.013
C -0.029 0.240 -1.348
C -0.372 -0.618 -2.531
C 0.970 0.064 -2.453
C 1.097 0.447 0.929
H 0.696 1.197 2.957
H -1.685 0.040 2.783
H -0.281 -1.033 2.742
H -1.887 -0.022 0.359
H -1.438 -1.686 0.700
H 0.715 -1.364 -0.197
H -0.521 1.204 -1.294
H -1.088 -0.247 -3.248
H -0.397 -1.688 -2.376
H 1.153 0.895 -3.117
H 1.833 -0.554 -2.250
H 1.585 1.271 0.413
H 1.875 -0.170 1.383